Electron affinities of radicals, computed (gas phase, 298.15 K, from a machine-learned potential, ±2 kJ/mol)

| radical | anion | electron affinity (kJ/mol) |
| --- | --- | --- |
| O=C[CH]C=CC1CC1 | O=C[CH-]C=CC1CC1 | 174.1 |
| O=C[CH]C=CC1CCC1 | O=C[CH-]C=CC1CCC1 | 178.0 |
| O=C(O)[CH]C=CCCc1ccccc1 | O=C(O)[CH-]C=CCCc1ccccc1 | 182.0 |
| O=C[CH]C=Cc1ccc(C(F)(F)F)cc1 | O=C[CH-]C=Cc1ccc(C(F)(F)F)cc1 | 235.7 |
| O=C(O)[CH]C=CC(F)(F)F | O=C(O)[CH-]C=CC(F)(F)F | 243.0 |
| O=C[CH]C=CC(=O)O | O=C[CH-]C=CC(=O)O | 253.2 |
| [O]C(=O)CC=CCCc1ccccc1 | O=C([O-])CC=CCCc1ccccc1 | 347.8 |
| [O]C(=O)CC=CCCl | O=C([O-])CC=CCCl | 359.0 |
| [O]C(=O)C=CCC=O | O=CCC=CC(=O)[O-] | 365.1 |
| [O]C(=O)CC=CC(F)(F)F | O=C([O-])CC=CC(F)(F)F | 375.3 |
| [O]S(=O)(=O)OC=CCC=O | O=CCC=COS(=O)(=O)[O-] | 511.7 |